# Computed acidities (isolated molecules, 298.15 K, ±0.02 eV)

## NCc1ccc([N+](=O)[O-])[nH]1

ion formed: atom, deprotonation enthalpy (eV)
NCc1ccc([N+](=O)[O-])[n-]1: N, 14.524

## Nc1ccc(-c2ccc(Cl)[nH]2)cc1

Nc1ccc(-c2ccc(Cl)[n-]2)cc1: N, 14.803
[NH-]c1ccc(-c2ccc(Cl)[nH]2)cc1: N, 15.545

## Nc1ccc(-c2ccc([SiH3])[nH]2)cc1

Nc1ccc(-c2ccc([SiH3])[n-]2)cc1: N, 15.012
[NH-]c1ccc(-c2ccc([SiH3])[nH]2)cc1: N, 15.506